# Calculated molecules in contact (isolated molecules, best geometry found, against the relaxed molecules far apart, ±0.1 kcal/mol)

{"pair": "Br with BrBr", "interaction_energy_kcal_per_mol": -2.2, "closest_contact": "Br···Br 3.37 Å"}
{"pair": "CC(C)C1=CC1 with C=C", "interaction_energy_kcal_per_mol": -2.3, "closest_contact": "H···H 2.36 Å"}
{"pair": "C=C with C#N", "interaction_energy_kcal_per_mol": -2.4, "closest_contact": "C···H 2.69 Å"}
{"pair": "c1ccncc1 with CBr", "interaction_energy_kcal_per_mol": -3.8, "closest_contact": "N···H 2.38 Å"}
{"pair": "O=C(S)CCF with CSC", "interaction_energy_kcal_per_mol": -4.7, "closest_contact": "O···H 2.78 Å"}
{"pair": "NC[C@@H](Cl)C=O with ClC(Cl)Cl", "interaction_energy_kcal_per_mol": -4.9, "closest_contact": "O···H 2.19 Å"}
{"pair": "O=CC(=O)Br with CS", "interaction_energy_kcal_per_mol": -5.4, "closest_contact": "O···H 2.60 Å"}
{"pair": "OC(O)CS with O=c1cc[nH]c(=O)[nH]1", "interaction_energy_kcal_per_mol": -10.0, "closest_contact": "H···O 1.91 Å"}